Calculated positions (Å), relaxed molecules. Atoms in no particular order

atom  x (Å)   y (Å)   z (Å)
H1    0.256   0.460   -2.318
H2    2.487   -0.193  -2.957
C3    -0.458  -0.046  1.015
C4    1.807   -0.150  -0.956
C5    0.088   -1.199  1.525
H6    3.755   -0.569  -1.665
C7    2.735   -0.312  -1.910
C8    -0.460  -0.105  3.486
O9    -2.894  0.787   -0.150
C10   -1.907  0.782   -0.864
H11   0.461   -2.056  3.531
C12   -0.581  0.329   -0.400
O13   -1.355  1.812   -3.018
H14   0.457   -1.996  0.898
C15   0.446   0.222   -1.281
C16   -2.167  1.324   -2.273
H17   -3.244  1.296   -2.506
S18   -0.989  0.987   2.286
H19   -0.593  0.135   4.528
H20   2.066   -0.276  0.086
C21   0.086   -1.234  2.943

Bonds of each atom but hydrogen, with their lengths:
C3: C5 1.374, C12 1.469, S18 1.722
C4: C7 1.341, C15 1.448, H20 1.081
C5: C3 1.374, H14 1.079, C21 1.418
C7: H2 1.083, C4 1.341, H6 1.080
C8: S18 1.707, H19 1.078, C21 1.367
O9: C10 1.218
C10: O9 1.218, C12 1.476, C16 1.532
C12: C3 1.469, C10 1.476, C15 1.357
O13: C16 1.205
C15: H1 1.081, C4 1.448, C12 1.357
C16: C10 1.532, O13 1.205, H17 1.102
S18: C3 1.722, C8 1.707
C21: C5 1.418, C8 1.367, H11 1.078

Double bonds: C4=C7, O9=C10, C12=C15, O13=C16
Aromatic bonds: C3:C5, C3:S18, C5:C21, C8:S18, C8:C21

SMILES: C=C/C=C(/C(=O)C=O)c1cccs1

Atoms in the order of the SMILES: C7, C4, C15, C12, C10, O9, C16, O13, C3, C5, C21, C8, S18

---

atom  x (Å)   y (Å)   z (Å)
C1    0.098   -1.437  0.041
C2    2.017   5.337   -0.782
H3    0.259   0.084   3.053
C4    -1.808  -4.717  -1.721
H5    2.811   6.066   -0.685
H6    -0.689  -2.120  3.250
H7    -0.475  -2.604  -1.658
H8    -2.268  -3.877  -2.244
H9    -1.806  -4.034  2.150
C10   0.864   1.079   1.323
C11   0.930   2.084   0.656
H12   0.617   -0.705  -0.565
C13   0.088   4.724   -1.820
C14   -0.635  -2.228  2.173
C15   0.984   3.274   -0.134
H16   -0.669  4.960   -2.556
N17   1.076   5.614   -1.688
H18   -0.780  -4.841  -2.068
C19   0.058   -1.279  1.419
C20   2.021   4.197   0.010
C21   -1.209  -3.453  0.183
C22   -0.005  3.554   -1.079
C23   0.773   -0.143  2.117
C24   -0.527  -2.515  -0.585
H25   -2.369  -5.622  -1.926
C26   -1.263  -3.303  1.570
H27   2.810   4.027   0.727
H28   -0.829  2.872   -1.227
H29   1.783   -0.457  2.391
O30   -1.856  -4.538  -0.320

Bonds of each atom but hydrogen, with their lengths:
C1: H12 1.083, C19 1.388, C24 1.394
C2: H5 1.082, N17 1.335, C20 1.388
C4: H8 1.091, H18 1.092, H25 1.084, O30 1.413
C10: C11 1.208, C23 1.460
C11: C10 1.208, C15 1.429
C13: H16 1.082, N17 1.336, C22 1.388
C14: H6 1.084, C19 1.396, C26 1.383
C15: C11 1.429, C20 1.396, C22 1.396
N17: C2 1.335, C13 1.336
C19: C1 1.388, C14 1.396, C23 1.513
C20: C2 1.388, C15 1.396, H27 1.080
C21: C24 1.391, C26 1.396, O30 1.360
C22: C13 1.388, C15 1.396, H28 1.080
C23: H3 1.092, C10 1.460, C19 1.513, H29 1.093
C24: C1 1.394, H7 1.078, C21 1.391
C26: H9 1.080, C14 1.383, C21 1.396
O30: C4 1.413, C21 1.360

Triple bond: C10#C11
Aromatic bonds: C1:C19, C1:C24, C2:N17, C2:C20, C13:N17, C13:C22, C14:C19, C14:C26, C15:C20, C15:C22, C21:C24, C21:C26

SMILES: COc1ccc(CC#Cc2ccncc2)cc1

Atoms in the order of the SMILES: C4, O30, C21, C24, C1, C19, C23, C10, C11, C15, C20, C2, N17, C13, C22, C14, C26

---

atom  x (Å)   y (Å)   z (Å)
C1    0.280   0.669   -2.280
H2    0.258   -0.029  2.562
C3    -0.384  0.629   1.971
H4    1.888   -2.309  -1.629
H5    -3.499  -1.507  1.109
C6    -0.722  -1.598  -1.982
H7    2.604   -0.702  -1.805
C8    0.282   1.983   1.827
H9    -0.648  -2.566  -1.487
C10   -1.677  -1.147  0.917
O11   -1.373  -2.270  1.225
H12   -0.647  1.163   -1.989
H13   -1.239  0.726   0.022
O14   0.326   2.567   0.767
H15   0.263   0.544   -3.363
H16   1.104   1.336   -2.023
C17   -0.720  -0.018  0.626
C18   1.749   -1.324  -2.076
H19   -1.288  0.789   2.568
O20   -2.966  -0.742  0.860
H21   0.121   2.581   3.878
H22   1.350   0.193   0.124
H23   0.825   -1.468  0.381
C24   0.543   -0.515  -0.076
C25   0.870   2.563   3.086
H26   1.746   -1.440  -3.160
H27   1.237   3.566   2.897
H28   -0.728  -1.763  -3.061
H29   1.687   1.929   3.431
C30   0.445   -0.689  -1.598
H31   -1.684  -1.151  -1.720

Bonds of each atom but hydrogen, with their lengths:
C1: H12 1.090, H15 1.090, H16 1.091, C30 1.529
C3: H2 1.093, C8 1.516, C17 1.530, H19 1.095
C6: H9 1.090, H28 1.092, C30 1.528, H31 1.093
C8: C3 1.516, O14 1.211, C25 1.506
C10: O11 1.203, C17 1.508, O20 1.352
O11: C10 1.203
O14: C8 1.211
C17: C3 1.530, C10 1.508, H13 1.090, C24 1.528
C18: H4 1.091, H7 1.091, H26 1.090, C30 1.527
O20: H5 0.965, C10 1.352
C24: C17 1.528, H22 1.092, H23 1.094, C30 1.535
C25: C8 1.506, H21 1.090, H27 1.085, H29 1.090
C30: C1 1.529, C6 1.528, C18 1.527, C24 1.535

Double bonds: C8=O14, C10=O11

SMILES: CC(=O)C[C@@H](CC(C)(C)C)C(=O)O

Atoms in the order of the SMILES: C25, C8, O14, C3, C17, C24, C30, C6, C18, C1, C10, O11, O20